Bond lengths and angles (computed, isolated molecules, atoms numbered as in the SMILES, hydrogens last)

C[C@@H]1CCC[C@H]2CCS[C@]21C(=O)O:

bond: length (Å)
C1-C2: 1.523
C2-C3: 1.529
C3-C4: 1.522
C4-C5: 1.523
C5-C6: 1.527
C6-C7: 1.524
C7-C8: 1.520
C8-S9: 1.824
S9-C10: 1.846
C10-C11: 1.535
C11=O12: 1.202
C11-O13: 1.339
C10-C2: 1.547
C10-C6: 1.554
C1-H14: 1.090
C1-H15: 1.089
C1-H16: 1.091
C2-H17: 1.094
C3-H18: 1.092
C3-H19: 1.089
C4-H20: 1.090
C4-H21: 1.094
C5-H22: 1.091
C5-H23: 1.092
C6-H24: 1.096
C7-H25: 1.091
C7-H26: 1.090
C8-H27: 1.088
C8-H28: 1.087
O13-H29: 0.973

angle: value (degrees)
C1-C2-C3: 111.6
C1-C2-C10: 111.6
C3-C2-C10: 113.3
C2-C3-C4: 111.4
C3-C4-C5: 110.3
C4-C5-C6: 112.8
C5-C6-C7: 115.0
C5-C6-C10: 112.8
C7-C6-C10: 106.5
C6-C7-C8: 106.0
C7-C8-S9: 105.3
C8-S9-C10: 95.0
S9-C10-C11: 111.6
S9-C10-C2: 108.9

CC(=O)C/N=C/CS(C)(=O)=O:

bond: length (Å)
C1-C2: 1.504
C2=O3: 1.209
C2-C4: 1.523
C4-N5: 1.442
N5=C6: 1.268
C6-C7: 1.492
C7-S8: 1.788
S8-C9: 1.761
S8=O10: 1.433
S8=O11: 1.435
C1-H12: 1.091
C1-H13: 1.089
C1-H14: 1.085
C4-H15: 1.090
C4-H16: 1.100
C6-H17: 1.093
C7-H18: 1.091
C7-H19: 1.087
C9-H20: 1.086
C9-H21: 1.088
C9-H22: 1.088

angle: value (degrees)
C1-C2-O3: 122.7
C1-C2-C4: 115.7
O3-C2-C4: 121.6
C2-C4-N5: 110.9
C4-N5-C6: 116.6
N5-C6-C7: 120.1
C6-C7-S8: 110.7
C7-S8-C9: 103.7
C7-S8-O10: 107.4
C7-S8-O11: 107.0
C9-S8-O10: 108.9
C9-S8-O11: 108.5
O10-S8-O11: 120.1